Relaxed molecules: computed positions (bohr); atoms in the order of the SMILES, hydrogens last

N#C[SiH2]OCC=O:

Double bond: C6=O7
Triple bond: N1#C2

Angles: N1–C2–Si3 176°, C2–Si3–O4 109°, Si3–O4–C5 129°, O4–C5–C6 113°, C5–C6–O7 122°

N1: at (-3.465, 3.584, -2.444)
C2: at (-2.064, 3.184, -0.809)
Si3: at (0.070, 2.343, 1.847)
O4: at (0.044, -0.723, 2.196)
C5: at (-0.071, -2.600, 0.346)
C6: at (1.450, -1.967, -1.966)
O7: at (2.427, 0.075, -2.242)
H8: at (2.531, 3.534, 1.461)
H9: at (-1.129, 3.330, 4.144)
H10: at (0.633, -4.369, 1.140)
H11: at (-2.025, -2.932, -0.261)
H12: at (1.600, -3.457, -3.412)

COCC[C@@H](F)OC(F)(F)F:

Angles: C1–O2–C3 112°, O2–C3–C4 108°, C3–C4–C5 112°, C4–C5–F6 110°, C4–C5–O7 108°, F6–C5–O7 108°, C5–O7–C8 116°, O7–C8–F9 112°, O7–C8–F10 113°, O7–C8–F11 108°, F9–C8–F10 107°, F9–C8–F11 108°, F10–C8–F11 109°

C5 [C@@H]: H19, F6, O7 clockwise seen from C4

C1: at (-2.562, -3.733, 2.441)
O2: at (-2.486, -1.744, 0.669)
C3: at (-1.783, 0.561, 1.808)
C4: at (-1.564, 2.523, -0.257)
C5: at (0.409, 1.817, -2.178)
F6: at (0.424, 3.564, -4.084)
O7: at (2.791, 1.889, -0.975)
C8: at (4.544, 0.277, -1.875)
F9: at (3.922, -2.131, -1.427)
F10: at (4.885, 0.497, -4.355)
F11: at (6.698, 0.758, -0.717)
H12: at (-0.705, -4.029, 3.299)
H13: at (-3.124, -5.429, 1.435)
H14: at (-3.932, -3.340, 3.937)
H15: at (0.022, 0.346, 2.797)
H16: at (-3.205, 1.143, 3.195)
H17: at (-3.361, 2.709, -1.241)
H18: at (-1.060, 4.354, 0.541)
H19: at (0.088, -0.033, -3.011)